## Computed conformers (gas phase, atoms numbered as in the SMILES, hydrogens last, machine-learned potential, ±0.004 eV)

### CC(C)(C)[C@]1(F)CCC[C@H]2OCN[C@@H]2[C@@H](CO)C1

{"conformer": "1", "shape": "C1-C2-C5-F6 -179°; C14-C15-C16-O17 -66°; C15-C16-O17-H42 60°; hydrogen bond O17-H···N13 2.02 Å", "relative_energy_ev": 0.000}
{"conformer": "2", "shape": "C1-C2-C5-F6 -60°; C14-C15-C16-O17 175°; C15-C16-O17-H42 -80°", "relative_energy_ev": 0.020}
{"conformer": "3", "shape": "C1-C2-C5-F6 -61°; C14-C15-C16-O17 53°; C15-C16-O17-H42 -69°; hydrogen bond O17-H···N13 2.15 Å", "relative_energy_ev": 0.030}
{"conformer": "4", "shape": "C1-C2-C5-F6 -59°; C14-C15-C16-O17 50°; C15-C16-O17-H42 -74°", "relative_energy_ev": 0.080}
{"conformer": "5", "shape": "C1-C2-C5-F6 176°; C14-C15-C16-O17 -172°; C15-C16-O17-H42 -173°", "relative_energy_ev": 0.084}

### CC(C)(C)[C@]1(F)NCO[C@](Cl)(B(O)O)[C@H]1[Si](C)(C)C

{"conformer": "1", "shape": "C1-C2-C5-F6 -175°; O9-C10-B12-O13 -161°; C10-B12-O13-H32 -177°; C10-B12-O14-H33 -1°; C10-C15-Si16-C17 -50°; hydrogen bond O14-H···O9 2.25 Å", "relative_energy_ev": 0.000}
{"conformer": "2", "shape": "C1-C2-C5-F6 179°; O9-C10-B12-O13 7°; C10-B12-O13-H32 -2°; C10-B12-O14-H33 -175°; C10-C15-Si16-C17 173°; hydrogen bond O13-H···O9 2.18 Å", "relative_energy_ev": 0.093}
{"conformer": "3", "shape": "C1-C2-C5-F6 61°; O9-C10-B12-O13 163°; C10-B12-O13-H32 -13°; C10-B12-O14-H33 -1°; C10-C15-Si16-C17 53°; hydrogen bond O14-H···O9 2.27 Å", "relative_energy_ev": 0.182}
{"conformer": "4", "shape": "C1-C2-C5-F6 73°; O9-C10-B12-O13 99°; C10-B12-O13-H32 -173°; C10-B12-O14-H33 3°; C10-C15-Si16-C17 95°; C2 on C5 equatorial; F6 on C5 axial; Cl11 on C10 axial; B12 on C10 equatorial; Si16 on C15 equatorial", "relative_energy_ev": 0.283}

### CC(C)(C)[C@]1(F)NCO[C@](Cl)(B(O)O)[C@@H]1[Si](C)(C)C

{"conformer": "1", "shape": "C1-C2-C5-F6 166°; O9-C10-B12-O13 -168°; C10-B12-O13-H32 -173°; C10-B12-O14-H33 -2°; C10-C15-Si16-C17 149°; C2 on C5 equatorial; F6 on C5 axial; Cl11 on C10 axial; B12 on C10 equatorial; Si16 on C15 axial; hydrogen bond O14-H···O9 2.25 Å", "relative_energy_ev": 0.000}
{"conformer": "2", "shape": "C1-C2-C5-F6 47°; O9-C10-B12-O13 -176°; C10-B12-O13-H32 -10°; C10-B12-O14-H33 -2°; C10-C15-Si16-C17 38°; C2 on C5 equatorial; F6 on C5 axial; Cl11 on C10 axial; B12 on C10 equatorial; Si16 on C15 axial; hydrogen bond O14-H···O9 2.16 Å", "relative_energy_ev": 0.090}
{"conformer": "3", "shape": "C1-C2-C5-F6 166°; O9-C10-B12-O13 17°; C10-B12-O13-H32 173°; C10-B12-O14-H33 -171°; C10-C15-Si16-C17 147°; C2 on C5 equatorial; F6 on C5 axial; Cl11 on C10 axial; B12 on C10 equatorial; Si16 on C15 axial", "relative_energy_ev": 0.253}

### CC(C)(C)[C@]1(N)Cc2nc([Si](C)(C)C)cc(CNC3CCC3)c2O1

{"conformer": "1", "shape": "C1-C2-C5-N6 -53°; C2-C5-N6-H34 67°; N9-C10-Si11-C12 -178°; C15-C16-C17-N18 -79°; C16-C17-N18-C19 -58°", "relative_energy_ev": 0.000}
{"conformer": "2", "shape": "C1-C2-C5-N6 -53°; C2-C5-N6-H34 -174°; N9-C10-Si11-C12 -178°; C15-C16-C17-N18 -81°; C16-C17-N18-C19 -65°", "relative_energy_ev": 0.008}
{"conformer": "3", "shape": "C1-C2-C5-N6 63°; C2-C5-N6-H34 62°; N9-C10-Si11-C12 59°; C15-C16-C17-N18 115°; C16-C17-N18-C19 -56°", "relative_energy_ev": 0.019}
{"conformer": "4", "shape": "C1-C2-C5-N6 -176°; C2-C5-N6-H34 64°; N9-C10-Si11-C12 -59°; C15-C16-C17-N18 -123°; C16-C17-N18-C19 -176°", "relative_energy_ev": 0.026}
{"conformer": "5", "shape": "C1-C2-C5-N6 63°; C2-C5-N6-H34 62°; N9-C10-Si11-C12 179°; C15-C16-C17-N18 -125°; C16-C17-N18-C19 179°", "relative_energy_ev": 0.050}

### CC(C)(C)[C@]1(N)O[C@@H]1N(/C=N/O)C(=O)c1nnon1

{"conformer": "1", "shape": "C1-C2-C5-N6 -58°; C2-C5-N6-H29 -170°; O7-C8-N9-C10 -152°; C8-N9-C10-N11 3°; C10-N11-O12-H33 179°", "relative_energy_ev": 0.000}
{"conformer": "2", "shape": "C1-C2-C5-N6 165°; C2-C5-N6-H29 174°; O7-C8-N9-C10 34°; C8-N9-C10-N11 133°; C10-N11-O12-H33 177°", "relative_energy_ev": 0.034}
{"conformer": "3", "shape": "C1-C2-C5-N6 -57°; C2-C5-N6-H29 -60°; O7-C8-N9-C10 44°; C8-N9-C10-N11 16°; C10-N11-O12-H33 179°", "relative_energy_ev": 0.075}
{"conformer": "4", "shape": "C1-C2-C5-N6 -179°; C2-C5-N6-H29 -58°; O7-C8-N9-C10 -150°; C8-N9-C10-N11 2°; C10-N11-O12-H33 180°", "relative_energy_ev": 0.132}

### CC(C)(C)[C@]1(/N=C/c2ccccc2CCO)CN[C@H](C(F)F)S1

{"conformer": "1", "shape": "C1-C2-C5-N6 167°; C2-C5-N6-C7 102°; N6-C7-C8-C9 146°; C12-C13-C14-C15 -82°; C13-C14-C15-O16 -60°; hydrogen bond O16-H···N6 1.89 Å", "relative_energy_ev": 0.000}
{"conformer": "2", "shape": "C1-C2-C5-N6 61°; C2-C5-N6-C7 142°; N6-C7-C8-C9 -172°; C12-C13-C14-C15 -98°; C13-C14-C15-O16 -177°", "relative_energy_ev": 0.024}
{"conformer": "3", "shape": "C1-C2-C5-N6 -178°; C2-C5-N6-C7 143°; N6-C7-C8-C9 27°; C12-C13-C14-C15 -104°; C13-C14-C15-O16 -152°", "relative_energy_ev": 0.035}
{"conformer": "4", "shape": "C1-C2-C5-N6 47°; C2-C5-N6-C7 103°; N6-C7-C8-C9 146°; C12-C13-C14-C15 -81°; C13-C14-C15-O16 -61°; hydrogen bond O16-H···N6 1.89 Å", "relative_energy_ev": 0.046}
{"conformer": "5", "shape": "C1-C2-C5-N6 -72°; C2-C5-N6-C7 107°; N6-C7-C8-C9 4°; C12-C13-C14-C15 -99°; C13-C14-C15-O16 62°", "relative_energy_ev": 0.112}